**Isomers of C16H24N4O2S2, calculated (gas phase, 298.15 K, ±0.3 kcal/mol)**

isomer: ΔH relative to the lowest isomer listed (kcal/mol)
O=S(=O)(N[C@]12CCCC[C@@H]1Cc1cnncc1C2)[C@@H]1CCSCN1: 0.0
O=S(=O)(N[C@]12CCCC[C@H]1Cc1cnncc1C2)[C@@H]1CCSCN1: 1.0
O=S(=O)(N[C@]12CCCC[C@H]1Cc1cnncc1C2)[C@H]1CCSCN1: 2.0
O=S(=O)(N[C@]12CCCC[C@@H]1Cc1cnncc1C2)[C@H]1CCSCN1: 2.2